Computed positions (nm) and forces (kJ/mol/nm, ±9), a distorted molecule. Atoms in the order of the SMILES, hydrogens last

# COP(=O)(OC)OCc1ccc(F)cc1

Energy above the relaxed shape: 163.3 kJ/mol

atom x y z Fx Fy Fz
C1 -0.2128 -0.0018 0.0284 3979 236 2285
O2 -0.1714 0.1324 0.0128 -914 789 -219
P3 -0.0440 0.1646 -0.0703 -916 260 -2063
O4 -0.0288 0.0850 -0.1932 -121 288 370
O5 -0.0591 0.3204 -0.0889 2590 -994 2203
C6 -0.1537 0.3794 -0.1623 -4574 -4812 -3578
O7 0.0725 0.1556 0.0268 2987 -1092 895
C8 0.1878 0.0559 -0.0048 -524 1350 2432
C9 0.1455 -0.0809 0.0394 1106 2814 -258
C10 0.1047 -0.1698 -0.0524 -775 -1588 -1508
C11 0.0677 -0.2967 -0.0115 -1257 -2476 -1398
C12 0.0709 -0.3320 0.1217 1318 2220 888
F13 0.0292 -0.4505 0.1623 -73 -457 128
C14 0.1238 -0.2374 0.2189 -1898 -1955 -1003
C15 0.1522 -0.1100 0.1728 792 -580 2872
H16 -0.2186 -0.0520 -0.0608 -128 -1078 -2093
H17 -0.3003 -0.0009 0.0803 -2327 14 1237
H18 -0.1303 -0.0458 0.0950 -1319 -118 -873
H19 -0.1550 0.3202 -0.2712 -31 1890 2190
H20 -0.2606 0.3533 -0.1220 1716 827 -464
H21 -0.1395 0.4791 -0.1732 513 2735 -228
H22 0.2074 0.0624 -0.1075 136 98 -1315
H23 0.2758 0.0952 0.0556 -1297 -379 -729
H24 0.0927 -0.1481 -0.1586 260 325 408
H25 0.0286 -0.3743 -0.0891 732 1456 1508
H26 0.1176 -0.2712 0.3233 381 530 -464
H27 0.1878 -0.0399 0.2527 -355 -301 -1220

Bond to hydrogen, length, relaxed length, force on H away from its neighbour:
C1–H16 0.1025 0.1088 2356
C1–H17 0.1017 0.1085 2632
C1–H18 0.1148 0.1090 -1409
C6–H19 0.1240 0.1087 -2826
C6–H20 0.1172 0.1089 -1909
C6–H21 0.1013 0.1085 2788
C8–H22 0.1048 0.1088 1321
C8–H23 0.1137 0.1087 -1522
C10–H24 0.1091 0.1081 -361
C11–H25 0.1165 0.1080 -2220
C14–H26 0.1099 0.1079 -625
C15–H27 0.1121 0.1082 -1171